Vibrations, calculated (gas phase, harmonic):

C=C[C@@H](C#N)S/C=C/C(C)C, C9H13NS

Harmonic vibrations (cm^-1): 16, 42, 55, 85, 110, 149, 174, 186, 228, 245, 270, 287, 325, 396, 412, 445, 465, 513, 581, 638, 768, 827, 836, 876, 914, 934, 954, 967, 974, 984, 989, 1009, 1118, 1135, 1161, 1199, 1206, 1258, 1315, 1317, 1334, 1347, 1365, 1402, 1420, 1452, 1494, 1497, 1508, 1517, 1668, 1686, 2290, 3030, 3032, 3042, 3074, 3103, 3109, 3118, 3120, 3136, 3151, 3153, 3182, 3249
Zero-point energy: 124.1 kcal/mol
Entropy at 298.15 K (vibrations below 60 cm^-1 counted as 60): 482.9 J/(mol K)
Rotational constants (GHz): 1.441, 0.498, 0.461

C=C[C@@H](C#N)S/C=C/C=O, C7H7NOS

Harmonic vibrations (cm^-1): 24, 51, 64, 115, 129, 156, 186, 248, 305, 324, 357, 404, 496, 565, 579, 641, 778, 784, 868, 920, 964, 967, 983, 1011, 1013, 1119, 1138, 1210, 1234, 1310, 1313, 1334, 1414, 1453, 1629, 1685, 1745, 2291, 2923, 3072, 3153, 3154, 3186, 3191, 3252
Zero-point energy: 76.8 kcal/mol
Entropy at 298.15 K (vibrations below 60 cm^-1 counted as 60): 443.8 J/(mol K)
Rotational constants (GHz): 1.777, 0.570, 0.555